**Calculated conformers (gas phase, atoms numbered as in the SMILES, hydrogens last, ±0.4 kJ/mol)**

O=C(O)[C@H](CCO[C@H]1COCN[C@H]1S)[C@]1(/C=C\S)C[C@H](S)S1:

conformer	shape	relative energy (kJ/mol)
1	O1-C2-O3-H23 2°; O1-C2-C4-C5 31°; C2-C4-C5-C6 83°; C4-C5-C6-O7 -56°; C5-C6-O7-C8 -79°; O7 on C8 equatorial; S14 on C13 axial	0.0
2	O1-C2-O3-H23 177°; O1-C2-C4-C5 70°; C2-C4-C5-C6 66°; C4-C5-C6-O7 64°; C5-C6-O7-C8 -173°; O7 on C8 axial; S14 on C13 equatorial	2.4
3	O1-C2-O3-H23 168°; O1-C2-C4-C5 7°; C2-C4-C5-C6 70°; C4-C5-C6-O7 -170°; C5-C6-O7-C8 83°; O7 on C8 axial; S14 on C13 equatorial	2.9
4	O1-C2-O3-H23 2°; O1-C2-C4-C5 -55°; C2-C4-C5-C6 -73°; C4-C5-C6-O7 51°; C5-C6-O7-C8 -167°; O7 on C8 equatorial; S14 on C13 axial	4.9
5	O1-C2-O3-H23 -2°; O1-C2-C4-C5 -159°; C2-C4-C5-C6 70°; C4-C5-C6-O7 -176°; C5-C6-O7-C8 -178°; O7 on C8 equatorial; S14 on C13 axial	6.3

O=C(O)[C@H](CCO[C@H]1COCN[C@@H]1S)[C@]1(/C=C\S)C[C@@H](S)S1:

conformer	shape	relative energy (kJ/mol)
1	O1-C2-O3-H23 1°; O1-C2-C4-C5 -139°; C2-C4-C5-C6 62°; C4-C5-C6-O7 179°; C5-C6-O7-C8 176°; O7 on C8 equatorial; S14 on C13 equatorial	0.0
2	O1-C2-O3-H23 -2°; O1-C2-C4-C5 -125°; C2-C4-C5-C6 60°; C4-C5-C6-O7 180°; C5-C6-O7-C8 174°; O7 on C8 equatorial; S14 on C13 equatorial	2.3
3	O1-C2-O3-H23 4°; O1-C2-C4-C5 44°; C2-C4-C5-C6 68°; C4-C5-C6-O7 179°; C5-C6-O7-C8 -180°; O7 on C8 equatorial; S14 on C13 equatorial	2.8
4	O1-C2-O3-H23 174°; O1-C2-C4-C5 50°; C2-C4-C5-C6 63°; C4-C5-C6-O7 177°; C5-C6-O7-C8 169°; O7 on C8 equatorial; S14 on C13 equatorial	16.4

O=C(O)[C@H](CCO[C@H]1COCN[C@@H]1S)[C@@]1(/C=C\S)C[C@H](S)S1:

conformer	shape	relative energy (kJ/mol)
1	O1-C2-O3-H23 -174°; O1-C2-C4-C5 67°; C2-C4-C5-C6 97°; C4-C5-C6-O7 -53°; C5-C6-O7-C8 169°; O7 on C8 equatorial; S14 on C13 equatorial	0.0
2	O1-C2-O3-H23 -1°; O1-C2-C4-C5 61°; C2-C4-C5-C6 72°; C4-C5-C6-O7 -62°; C5-C6-O7-C8 -169°; O7 on C8 equatorial; S14 on C13 equatorial	5.7
3	O1-C2-O3-H23 -4°; O1-C2-C4-C5 78°; C2-C4-C5-C6 57°; C4-C5-C6-O7 -75°; C5-C6-O7-C8 -81°; O7 on C8 equatorial; S14 on C13 equatorial	6.6
4	O1-C2-O3-H23 0°; O1-C2-C4-C5 26°; C2-C4-C5-C6 72°; C4-C5-C6-O7 52°; C5-C6-O7-C8 61°; O7 on C8 axial; S14 on C13 axial	8.0
5	O1-C2-O3-H23 -2°; O1-C2-C4-C5 -88°; C2-C4-C5-C6 29°; C4-C5-C6-O7 -71°; C5-C6-O7-C8 -102°; O7 on C8 axial; S14 on C13 axial	11.3

C#CCC[C@](O)(OC)c1cccs1:

conformer	shape	relative energy (kJ/mol)
1	C2-C3-C4-C5 78°; C3-C4-C5-O6 -53°; C4-C5-O6-H19 -26°; C4-C5-O7-C8 177°; C4-C5-C9-C10 -109°	0.0
2	C2-C3-C4-C5 -178°; C3-C4-C5-O6 178°; C4-C5-O6-H19 170°; C4-C5-O7-C8 56°; C4-C5-C9-C10 110°	1.5
3	C2-C3-C4-C5 179°; C3-C4-C5-O6 -62°; C4-C5-O6-H19 166°; C4-C5-O7-C8 170°; C4-C5-C9-C10 -99°	3.7
4	C2-C3-C4-C5 179°; C3-C4-C5-O6 63°; C4-C5-O6-H19 -58°; C4-C5-O7-C8 -178°; C4-C5-C9-C10 -116°	4.4
5	C2-C3-C4-C5 -81°; C3-C4-C5-O6 -59°; C4-C5-O6-H19 -56°; C4-C5-O7-C8 179°; C4-C5-C9-C10 -108°	5.0

O=N[C@H]([SiH3])Cc1ccncc1:

conformer	shape	relative energy (kJ/mol)
1	O1-N2-C3-Si4 111°; N2-C3-C5-C6 -169°; C3-C5-C6-C7 -108°	0.0
2	O1-N2-C3-Si4 107°; N2-C3-C5-C6 -69°; C3-C5-C6-C7 104°	0.5
3	O1-N2-C3-Si4 -97°; N2-C3-C5-C6 -70°; C3-C5-C6-C7 -92°	2.3
4	O1-N2-C3-Si4 -98°; N2-C3-C5-C6 176°; C3-C5-C6-C7 -104°	4.0

CC(=O)OC[P@H]N(C)C:

conformer	shape	relative energy (kJ/mol)
1	C1-C2-O4-C5 -179°; C2-O4-C5-P6 -179°; O4-C5-P6-N7 -75°; C5-P6-N7-C8 -43°	0.0
2	C1-C2-O4-C5 177°; C2-O4-C5-P6 -89°; O4-C5-P6-N7 -78°; C5-P6-N7-C8 101°	0.8
3	C1-C2-O4-C5 -179°; C2-O4-C5-P6 157°; O4-C5-P6-N7 -82°; C5-P6-N7-C8 153°	3.3
4	C1-C2-O4-C5 178°; C2-O4-C5-P6 -92°; O4-C5-P6-N7 149°; C5-P6-N7-C8 -47°	4.9
5	C1-C2-O4-C5 -178°; C2-O4-C5-P6 88°; O4-C5-P6-N7 178°; C5-P6-N7-C8 96°	7.0